Calculated positions (nm) and forces (kJ/mol/nm, ±9), one bond to hydrogen stretched or pressed. Atoms in the order of the SMILES, hydrogens last

| molecule | bond | relaxed length (nm) | length (nm) | force on H, away from its neighbour (kJ/mol/nm) | energy above the relaxed shape (kJ/mol) |
| --- | --- | --- | --- | --- | --- |
| C=CC(=O)OO | C1–H7 | 0.1079 | 0.0950 | 6540 | 37.3 |
| C=C(C)C=C=Cc1ccncc1 | C4–H18 | 0.1085 | 0.0955 | 6270 | 35.7 |
| COCC(=O)C(=O)CSC | C10–H19 | 0.1088 | 0.1001 | 3642 | 14.6 |

## C=CC(=O)OO

10
positions, forces
C -0.1696 0.0824 0.0199 4565 -2249 -3786
C -0.0585 0.0296 0.0709 76 -42 -84
C 0.0457 -0.0223 -0.0193 28 -13 57
O 0.0442 -0.0246 -0.1400 1 -1 -22
O 0.1494 -0.0703 0.0523 -5 -3 -20
O 0.2509 -0.1214 -0.0353 -9 4 0
H -0.2382 0.1163 0.0762 -4723 2334 3876
H -0.1831 0.0875 -0.0872 74 -41 -10
H -0.0401 0.0223 0.1771 -12 7 -17
H 0.2088 -0.1039 -0.1222 6 3 6

## C=C(C)C=C=Cc1ccncc1

23
positions, forces
C 0.2477 -0.3178 -0.0701 11 24 -7
C 0.1660 -0.2307 -0.0095 -132 -16 92
C 0.0436 -0.2731 0.0657 25 -6 -31
C 0.1956 -0.0871 -0.0159 -4904 -1682 3092
C 0.1222 0.0056 0.0414 -93 -26 62
C 0.0476 0.0979 0.0973 18 -10 9
C -0.0662 0.1634 0.0314 -26 20 -11
C -0.1087 0.1294 -0.0972 18 1 36
C -0.2171 0.1960 -0.1520 -33 22 -17
N -0.2854 0.2926 -0.0895 20 -5 20
C -0.2442 0.3246 0.0333 -17 0 -14
C -0.1368 0.2638 0.0973 7 -15 -24
H 0.3354 -0.2843 -0.1237 11 -4 -6
H 0.2283 -0.4241 -0.0670 -5 -6 -3
H 0.0499 -0.2417 0.1700 -5 2 2
H 0.0316 -0.3811 0.0622 -9 -12 8
H -0.0455 -0.2264 0.0236 3 -3 10
H 0.2732 -0.0604 -0.0648 5097 1729 -3217
H 0.0700 0.1293 0.1987 -2 -2 -5
H -0.0578 0.0521 -0.1532 6 -6 -7
H -0.2515 0.1708 -0.2515 6 -3 3
H -0.2998 0.4029 0.0832 4 -7 -4
H -0.1086 0.2944 0.1971 0 6 12

## COCC(=O)C(=O)CSC

20
positions, forces
C -0.0591 0.3240 -0.0380 6 15 -45
O 0.0392 0.2718 -0.1256 -15 1 12
C 0.0366 0.1328 -0.1329 6 18 -26
C 0.0942 0.0643 -0.0108 15 -23 18
O 0.1388 0.1222 0.0852 -6 -2 -4
C 0.0987 -0.0891 -0.0175 -4 28 -24
O 0.0881 -0.1449 -0.1246 6 -4 6
C 0.1093 -0.1604 0.1135 -16 -20 27
S -0.0602 -0.1619 0.1784 59 14 -8
C -0.1324 -0.2834 0.0669 3361 107 -744
H -0.1590 0.2922 -0.0695 5 1 2
H -0.0523 0.4321 -0.0444 -3 -11 7
H -0.0417 0.2926 0.0648 2 -4 28
H 0.0952 0.1021 -0.2195 -4 -5 12
H -0.0651 0.0939 -0.1483 -5 -3 0
H 0.1690 -0.1040 0.1846 7 6 -1
H 0.1468 -0.2616 0.1009 -4 7 0
H -0.1192 -0.2540 -0.0369 68 1 -22
H -0.2301 -0.2871 0.0882 -3554 -121 785
H -0.0882 -0.3813 0.0834 75 -5 -22